# Computed electron affinities of radicals (isolated molecules, 298.15 K, machine-learned potential, ±2 kJ/mol)

radical: anion | electron affinity (kJ/mol)
CCN1Cc2ccnnc2C(C[NH])C1: CCN1Cc2ccnnc2C(C[NH-])C1 | 111.6
CCC1C[CH]C(=O)C(C(=O)OC)C1: CCC1C[CH-]C(=O)C(C(=O)OC)C1 | 184.1
[CH2]C(=O)Oc1ccc2cc(N(C)C)oc2c1: [CH2-]C(=O)Oc1ccc2cc(N(C)C)oc2c1 | 204.2
COC(O)([CH]C(N)=O)CCl: COC(O)([CH-]C(N)=O)CCl | 239.2
CCC1CCC(=O)[C](C(=O)OC)C1: CCC1CCC(=O)[C-](C(=O)OC)C1 | 240.9
[CH2]C(=O)Oc1cc(O)no1: [CH2-]C(=O)Oc1cc(O)no1 | 257.2
CC(=O)Oc1cc([O])no1: CC(=O)Oc1cc([O-])no1 | 285.3
COC(O)(CCl)CC([NH])=O: COC(O)(CCl)CC([NH-])=O | 340.3
COC([O])(CCl)CC(N)=O: COC([O-])(CCl)CC(N)=O | 346.9